Effects of one substituent, computed (isolated molecules, 298.15 K, from a machine-learned potential, ±0.5 kcal/mol):

Bond dissociation enthalpy

substituent	molecule	product	bond dissociation enthalpy (kcal/mol)
aminomethyl	NCCNC(=O)OCCl	NCCN[C]=O + [O]CCl	94.4
fluoro	O=C(NCF)OCCl	O=[C]NCF + [O]CCl	94.5
acetyl	CC(=O)CNC(=O)OCCl	CC(=O)CN[C]=O + [O]CCl	94.6
methyl	CCNC(=O)OCCl	CCN[C]=O + [O]CCl	94.7
cyclopropyl	O=C(NCC1CC1)OCCl	O=[C]NCC1CC1 + [O]CCl	94.9
vinyl	C=CCNC(=O)OCCl	C=CCN[C]=O + [O]CCl	95.2
acetoxy	CC(=O)OCNC(=O)OCCl	CC(=O)OCN[C]=O + [O]CCl	95.3
dimethylamino	CN(C)CNC(=O)OCCl	CN(C)CN[C]=O + [O]CCl	96.0
ethynyl	C#CCNC(=O)OCCl	C#CCN[C]=O + [O]CCl	96.3
bromo	O=C(NCBr)OCCl	O=[C]NCBr + [O]CCl	96.5
phenyl	O=C(NCc1ccccc1)OCCl	O=[C]NCc1ccccc1 + [O]CCl	96.6
benzyl	O=C(NCCc1ccccc1)OCCl	O=[C]NCCc1ccccc1 + [O]CCl	96.8
amino	NCNC(=O)OCCl	NCN[C]=O + [O]CCl	96.8
carbamoyl	NC(=O)CNC(=O)OCCl	NC(=O)CN[C]=O + [O]CCl	96.8
isopropyl	CC(C)CNC(=O)OCCl	CC(C)CN[C]=O + [O]CCl	96.9
methoxy	COCNC(=O)OCCl	COCN[C]=O + [O]CCl	96.9
nitro	O=C(NC[N+](=O)[O-])OCCl	O=[C]NC[N+](=O)[O-] + [O]CCl	97.1
methylsulfonyl	CS(=O)(=O)CNC(=O)OCCl	CS(=O)(=O)CN[C]=O + [O]CCl	97.3
acetamido	CC(=O)NCNC(=O)OCCl	CC(=O)NCN[C]=O + [O]CCl	97.4
chloro	O=C(NCCl)OCCl	O=[C]NCCl + [O]CCl	97.7

substituent	molecule	product	bond dissociation enthalpy (kcal/mol)
tert-butyl	CC(C)(C)c1cc2ccc(S(C)(=O)=O)cc2o1	CC(C)(C)c1cc2ccc(S(C)(=O)=O)[c]c2o1 + [H]	116.7
amino	CS(=O)(=O)c1ccc2cc(N)oc2c1	CS(=O)(=O)c1[c]c2oc(N)cc2cc1 + [H]	116.8
isopropyl	CC(C)c1cc2ccc(S(C)(=O)=O)cc2o1	CC(C)c1cc2ccc(S(C)(=O)=O)[c]c2o1 + [H]	116.8
acetamido	CC(=O)Nc1cc2ccc(S(C)(=O)=O)cc2o1	CC(=O)Nc1cc2ccc(S(C)(=O)=O)[c]c2o1 + [H]	116.8
aminomethyl	CS(=O)(=O)c1ccc2cc(CN)oc2c1	CS(=O)(=O)c1[c]c2oc(CN)cc2cc1 + [H]	116.8
hydroxymethyl	CS(=O)(=O)c1ccc2cc(CO)oc2c1	CS(=O)(=O)c1[c]c2oc(CO)cc2cc1 + [H]	116.9
vinyl	C=Cc1cc2ccc(S(C)(=O)=O)cc2o1	C=Cc1cc2ccc(S(C)(=O)=O)[c]c2o1 + [H]	116.9
methylthio	CSc1cc2ccc(S(C)(=O)=O)cc2o1	CSc1cc2ccc(S(C)(=O)=O)[c]c2o1 + [H]	116.9
H	CS(=O)(=O)c1ccc2ccoc2c1	CS(=O)(=O)c1[c]c2occc2cc1 + [H]	116.9
hydroxy	CS(=O)(=O)c1ccc2cc(O)oc2c1	CS(=O)(=O)c1[c]c2oc(O)cc2cc1 + [H]	116.9
acetoxy	CC(=O)Oc1cc2ccc(S(C)(=O)=O)cc2o1	CC(=O)Oc1cc2ccc(S(C)(=O)=O)[c]c2o1 + [H]	117.0
carbamoyl	CS(=O)(=O)c1ccc2cc(C(N)=O)oc2c1	CS(=O)(=O)c1[c]c2oc(C(N)=O)cc2cc1 + [H]	117.0
mercapto	CS(=O)(=O)c1ccc2cc(S)oc2c1	CS(=O)(=O)c1[c]c2oc(S)cc2cc1 + [H]	117.0
ethynyl	C#Cc1cc2ccc(S(C)(=O)=O)cc2o1	C#Cc1cc2ccc(S(C)(=O)=O)[c]c2o1 + [H]	117.1
methoxycarbonyl	COC(=O)c1cc2ccc(S(C)(=O)=O)cc2o1	COC(=O)c1cc2ccc(S(C)(=O)=O)[c]c2o1 + [H]	117.1
formyl	CS(=O)(=O)c1ccc2cc(C=O)oc2c1	CS(=O)(=O)c1[c]c2oc(C=O)cc2cc1 + [H]	117.2
chloro	CS(=O)(=O)c1ccc2cc(Cl)oc2c1	CS(=O)(=O)c1[c]c2oc(Cl)cc2cc1 + [H]	117.2
carboxy	CS(=O)(=O)c1ccc2cc(C(=O)O)oc2c1	CS(=O)(=O)c1[c]c2oc(C(=O)O)cc2cc1 + [H]	117.2
trifluoromethyl	CS(=O)(=O)c1ccc2cc(C(F)(F)F)oc2c1	CS(=O)(=O)c1[c]c2oc(C(F)(F)F)cc2cc1 + [H]	117.3
nitro	CS(=O)(=O)c1ccc2cc([N+](=O)[O-])oc2c1	CS(=O)(=O)c1[c]c2oc([N+](=O)[O-])cc2cc1 + [H]	117.6

Hydrogenation of the C=C bond with [H][H]

substituent	molecule	product	reaction enthalpy (kcal/mol)
cyanomethyl	N#CCC1=CC(B(O)O)C1	N#CCC1CC(B(O)O)C1	-33.2
acetyl	CC(=O)C1=CC(B(O)O)C1	CC(=O)C1CC(B(O)O)C1	-32.1
dimethylphosphino	CP(C)C1=CC(B(O)O)C1	CP(C)C1CC(B(O)O)C1	-31.3
chloromethyl	OB(O)C1C=C(CCl)C1	OB(O)C1CC(CCl)C1	-31.0
H	OB(O)C1C=CC1	OB(O)C1CCC1	-30.5
4-pyridyl	OB(O)C1C=C(c2ccncc2)C1	OB(O)C1CC(c2ccncc2)C1	-26.8
4-cyanophenyl	N#Cc1ccc(C2=CC(B(O)O)C2)cc1	N#Cc1ccc(C2CC(B(O)O)C2)cc1	-26.7